## Reaction energies, computed (gas phase, 298.15 K, ±0.7 kcal/mol)

{"reaction": "CC(=O)CC(Br)CCc1cccs1 + C#N → CC(O)(C#N)CC(Br)CCc1cccs1", "type": "addition of hydrogen cyanide to the carbonyl group", "delta_h_kcal_per_mol": -10.8, "gibbs_energy_of_reaction_kcal_per_mol": 2.1, "log10_k": -1.5}
{"reaction": "CC(=O)CC(Br)CCc1cccs1 → CC(=O)CC=CCc1cccs1 + Br", "type": "loss of hydrogen bromide", "delta_h_kcal_per_mol": 17.4, "gibbs_energy_of_reaction_kcal_per_mol": 6.4, "log10_k": -4.7}
{"reaction": "CC(C)c1ncc(C=O)cn1 + C#N → CC(C)c1ncc(C(O)C#N)cn1", "type": "addition of hydrogen cyanide to the carbonyl group", "delta_h_kcal_per_mol": -8.2, "gibbs_energy_of_reaction_kcal_per_mol": 2.7, "log10_k": -2.0}
{"reaction": "CC(C)c1ncc(C=O)cn1 + C → CCC + Cc1ncc(C=O)cn1", "type": "exchange of groups with methane", "delta_h_kcal_per_mol": 4.1, "gibbs_energy_of_reaction_kcal_per_mol": 1.7, "log10_k": -1.2}
{"reaction": "CCOC1(Cl)CCCC1 + C → CC + COC1(Cl)CCCC1", "type": "exchange of groups with methane", "delta_h_kcal_per_mol": 5.9, "gibbs_energy_of_reaction_kcal_per_mol": 5.2, "log10_k": -3.8}
{"reaction": "CCOC1(Cl)CCCC1 + O → CCOC1(O)CCCC1 + Cl", "type": "exchange of chlorine for hydroxyl", "delta_h_kcal_per_mol": 1.5, "gibbs_energy_of_reaction_kcal_per_mol": 1.8, "log10_k": -1.3}
{"reaction": "C=Cc1cc[nH]c(=O)c1 + BrBr → O=c1cc(C(Br)CBr)cc[nH]1", "type": "addition of bromine to the C=C bond", "delta_h_kcal_per_mol": -25.5, "gibbs_energy_of_reaction_kcal_per_mol": -14.0, "log10_k": 10.3}
{"reaction": "C=Cc1cc[nH]c(=O)c1 + ClCl → C=Cc1cc[nH]c(=O)c1Cl + Cl", "type": "chlorination of the aromatic ring", "delta_h_kcal_per_mol": -26.5, "gibbs_energy_of_reaction_kcal_per_mol": -26.0, "log10_k": 19.1}
{"reaction": "CC(C)c1ccc(S(C)(=O)=O)nc1 + ClCl → CC(C)(Cl)c1ccc(S(C)(=O)=O)nc1 + Cl", "type": "chlorination of a saturated carbon", "delta_h_kcal_per_mol": -30.4, "gibbs_energy_of_reaction_kcal_per_mol": -29.1, "log10_k": 21.4}
{"reaction": "CC(C)c1ccc(S(C)(=O)=O)nc1 + ClCl → CC(C)c1cnc(S(C)(=O)=O)cc1Cl + Cl", "type": "chlorination of the aromatic ring", "delta_h_kcal_per_mol": -28.6, "gibbs_energy_of_reaction_kcal_per_mol": -27.6, "log10_k": 20.3}
{"reaction": "C=Cc1ccc(C(C)=O)cn1 + C=CC=C → CC(=O)c1ccc(C2CC=CCC2)nc1", "type": "Diels-Alder reaction with 1,3-butadiene", "delta_h_kcal_per_mol": -38.0, "gibbs_energy_of_reaction_kcal_per_mol": -23.3, "log10_k": 17.1}
{"reaction": "C=Cc1ccc(C(C)=O)cn1 + [H][H] → CCc1ccc(C(C)=O)cn1", "type": "hydrogenation of the C=C bond", "delta_h_kcal_per_mol": -28.4, "gibbs_energy_of_reaction_kcal_per_mol": -20.1, "log10_k": 14.7}
{"reaction": "CSCC(CCS(C)(=O)=O)C(C)C + C → CC(C)C + CSCCCCS(C)(=O)=O", "type": "exchange of groups with methane", "delta_h_kcal_per_mol": 1.8, "gibbs_energy_of_reaction_kcal_per_mol": 0.4, "log10_k": -0.3}
{"reaction": "CSCC(CCS(C)(=O)=O)C(C)C + ClCl → CSC(Cl)C(CCS(C)(=O)=O)C(C)C + Cl", "type": "chlorination of a saturated carbon", "delta_h_kcal_per_mol": -29.5, "gibbs_energy_of_reaction_kcal_per_mol": -28.7, "log10_k": 21.1}
{"reaction": "COC(=O)c1ccc(-c2ccccc2)nc1 + ClCl → O=C(OCCl)c1ccc(-c2ccccc2)nc1 + Cl", "type": "chlorination of a saturated carbon", "delta_h_kcal_per_mol": -26.5, "gibbs_energy_of_reaction_kcal_per_mol": -26.0, "log10_k": 19.0}
{"reaction": "COC(=O)c1ccc(-c2ccccc2)nc1 + ClCl → COC(=O)c1ccc(-c2ccccc2)nc1Cl + Cl", "type": "chlorination of the aromatic ring", "delta_h_kcal_per_mol": -25.8, "gibbs_energy_of_reaction_kcal_per_mol": -25.2, "log10_k": 18.5}